Heats of reaction (calculated, gas phase, 298.15 K, ±2 kJ/mol)

| reaction | heat of reaction (kJ/mol) | Gibbs energy of reaction (kJ/mol) |
| --- | --- | --- |
| CP(C)CC(=O)OO + ClCl → CP(CCl)CC(=O)OO + Cl | -108.5 | -105.9 |
| CP(C)CC(=O)OO + CSC → CP(C)CC(=O)O + CS(C)=O | -196.7 | -196.6 |
| CP(C)CC(=O)OO + ClCl → CP(C)C(Cl)C(=O)OO + Cl | -95.7 | -94.1 |
| CP(C)CC(=O)OO + [H][H] → CP(C)CC(=O)O + O | -324.3 | -335.0 |
| CP(C)CC(=O)OO + C → CC(=O)OO + CP(C)C | 12.2 | 2.4 |
| CP(C)CC(=O)OO + C → CCP(C)C + O=COO | 53.0 | 42.8 |
| CS(=O)CC(=O)OO + CSC → CS(=O)CC(=O)O + CS(C)=O | -209.4 | -209.7 |
| CS(=O)CC(=O)OO + C → CC(=O)OO + CS(C)=O | -1.2 | -15.9 |
| CS(=O)CC(=O)OO + [H][H] → CS(=O)CC(=O)O + O | -337.0 | -348.1 |
| CS(=O)CC(=O)OO + ClCl → O=C(CS(=O)CCl)OO + Cl | -96.4 | -96.7 |
| CS(=O)CC(=O)OO + ClCl → CS(=O)C(Cl)C(=O)OO + Cl | -96.5 | -94.0 |
| CS(=O)CC(=O)OO + C → CCS(C)=O + O=COO | 30.8 | 18.5 |
| CSCC(=O)OO + ClCl → CSC(Cl)C(=O)OO + Cl | -101.8 | -98.9 |
| CSCC(=O)OO + [H][H] → CSCC(=O)O + O | -327.8 | -338.7 |
| CSCC(=O)OO + CSC → CSCC(=O)O + CS(C)=O | -200.2 | -200.3 |
| CSCC(=O)OO + C → CC(=O)OO + CSC | 3.8 | -5.7 |
| CSCC(=O)OO + C → CCSC + O=COO | 37.6 | 28.7 |
| CSCC(=O)OO + ClCl → O=C(CSCCl)OO + Cl | -113.7 | -109.9 |
| CSCC(=O)OO + OO → CS(=O)CC(=O)OO + O | -215.2 | -205.1 |
| N#CCC(=O)OO + C → CC#N + CC(=O)OO | -25.5 | -31.9 |
| N#CCC(=O)OO + O → NC(=O)CC(=O)OO | -97.0 | -48.8 |
| N#CCC(=O)OO + ClCl → N#CC(Cl)C(=O)OO + Cl | -76.0 | -73.9 |
| N#CCC(=O)OO + CSC → N#CCC(=O)O + CS(C)=O | -207.7 | -207.6 |
| N#CCC(=O)OO + [H][H] → N#CCC(=O)O + O | -335.3 | -346.0 |
| N#CCC(=O)OO + C → C#N + CCC(=O)OO | 9.0 | 7.4 |
| N#CCCC(=O)OO + ClCl → N#CC(Cl)CC(=O)OO + Cl | -94.6 | -90.7 |
| N#CCCC(=O)OO + C → CC#N + CCC(=O)OO | -2.3 | -6.4 |
| N#CCCC(=O)OO + CSC → N#CCCC(=O)O + CS(C)=O | -205.3 | -204.7 |
| N#CCCC(=O)OO + [H][H] → N#CCCC(=O)O + O | -332.9 | -343.2 |
| N#CCCC(=O)OO + O → NC(=O)CCC(=O)OO | -83.5 | -34.7 |
| N#CCCC(=O)OO + C → C#N + CCCC(=O)OO | 30.1 | 30.4 |
| N#CCCC(=O)OO + ClCl → N#CCC(Cl)C(=O)OO + Cl | -96.3 | -92.5 |
| NCC(=O)OO + [H][H] → NCC(=O)O + O | -330.1 | -340.7 |
| NCC(=O)OO + C → CCN + O=COO | 42.1 | 35.9 |
| NCC(=O)OO + CSC → NCC(=O)O + CS(C)=O | -202.5 | -202.2 |
| NCC(=O)OO + C → CC(=O)OO + CN | 14.3 | 5.7 |
| NCC(=O)OO + ClCl → NC(Cl)C(=O)OO + Cl | -123.9 | -120.0 |
| NCCC(=O)OO + C → CCC(=O)OO + CN | 22.4 | 12.7 |
| NCCC(=O)OO + ClCl → NCC(Cl)C(=O)OO + Cl | -103.1 | -100.6 |
| NCCC(=O)OO + [H][H] → NCCC(=O)O + O | -328.7 | -339.3 |
| NCCC(=O)OO + CSC → NCCC(=O)O + CS(C)=O | -201.1 | -200.8 |
| NCCC(=O)OO + ClCl → NC(Cl)CC(=O)OO + Cl | -143.1 | -139.2 |
| NCCC(=O)OO + C → CC(=O)OO + CCN | 14.0 | 2.6 |
| O=C(CBr)OO + ClCl → O=C(OO)C(Cl)Br + Cl | -91.3 | -88.6 |
| O=C(CBr)OO + CSC → O=C(O)CBr + CS(C)=O | -202.6 | -202.6 |
| O=C(CBr)OO + C → CBr + CC(=O)OO | -12.1 | -19.1 |
| O=C(CBr)OO + C → CCBr + O=COO | 16.3 | 9.0 |
| O=C(CBr)OO + [H][H] → O=C(O)CBr + O | -330.2 | -341.1 |
| O=C(CBr)OO + N → NCC(=O)OO + Br | -1.4 | -0.1 |
| O=C(CBr)OO + Cl → O=C(CCl)OO + Br | 12.2 | 11.8 |
| O=C(CC(F)(F)F)OO + CSC → O=C(O)CC(F)(F)F + CS(C)=O | -205.3 | -204.8 |
| O=C(CC(F)(F)F)OO + [H][H] → O=C(O)CC(F)(F)F + O | -332.9 | -343.2 |
| O=C(CC(F)(F)F)OO + ClCl → O=C(OO)C(Cl)C(F)(F)F + Cl | -82.4 | -79.6 |
| O=C(CC(F)(F)F)OO + C → CCC(F)(F)F + O=COO | 13.9 | 6.0 |
| O=C(CC(F)(F)F)OO + C → CC(=O)OO + CC(F)(F)F | -22.4 | -30.3 |
| O=C(CC1CC1)OO + C → CC(=O)OO + CC1CC1 | 8.1 | -1.8 |
| O=C(CC1CC1)OO + [H][H] → CC(C)CC(=O)OO | -163.2 | -129.3 |
| O=C(CC1CC1)OO + [H][H] → CCCCC(=O)OO | -155.8 | -122.8 |
| O=C(CC1CC1)OO + C → CCC1CC1 + O=COO | 42.8 | 35.3 |
| O=C(CC1CC1)OO + ClCl → O=C(CC1(Cl)CC1)OO + Cl | -120.4 | -116.7 |
| O=C(CC1CC1)OO + CSC → O=C(O)CC1CC1 + CS(C)=O | -200.0 | -200.0 |
| O=C(CC1CC1)OO + [H][H] → O=C(O)CC1CC1 + O | -327.6 | -338.4 |
| O=C(CC1CC1)OO + ClCl → O=C(OO)C(Cl)C1CC1 + Cl | -108.5 | -105.7 |
| O=C(CCCO)OO → C=CCC(=O)OO + O | 43.0 | -6.1 |
| O=C(CCCO)OO + ClCl → O=C(CC(Cl)CO)OO + Cl | -122.0 | -121.4 |
| O=C(CCCO)OO → O=CCCC(=O)OO + [H][H] | 71.5 | 33.7 |
| O=C(CCCO)OO + C → CCC(=O)OO + CCO | 14.1 | 2.4 |
| O=C(CCCO)OO + ClCl → O=C(OO)C(Cl)CCO + Cl | -105.2 | -105.0 |
| O=C(CCCO)OO + CSC → O=C(O)CCCO + CS(C)=O | -200.8 | -200.5 |
| O=C(CCCO)OO + [H][H] → O=C(O)CCCO + O | -328.4 | -338.9 |
| O=C(CCCO)OO + C → CC(=O)OO + CCCO | 14.1 | 0.6 |
| O=C(CCCl)OO + CSC → O=C(O)CCCl + CS(C)=O | -202.1 | -203.7 |
| O=C(CCCl)OO + [H][H] → O=C(O)CCCl + O | -329.7 | -342.1 |
| O=C(CCCl)OO + ClCl → O=C(CC(Cl)Cl)OO + Cl | -108.0 | -105.6 |
| O=C(CCCl)OO + O → O=C(CCO)OO + Cl | 15.0 | 18.5 |
| O=C(CCCl)OO + ClCl → O=C(OO)C(Cl)CCl + Cl | -101.8 | -99.3 |
| O=C(CCCl)OO + C → CC(=O)OO + CCCl | 2.3 | -8.6 |
| O=C(CCCl)OO → C=CC(=O)OO + Cl | 56.3 | 12.9 |
| O=C(CCCl)OO + C → CCCCl + O=COO | 37.2 | 29.1 |